Calculated geometry (isolated molecules, Å, at the energy minimum):

35
C14H16N2O2S
H 0.734 -1.346 3.195
H 1.810 -1.806 -0.569
C 0.386 -1.559 1.037
C 1.760 2.096 -0.626
C 2.542 -0.341 0.680
H -1.528 -2.360 0.304
H 0.617 -2.608 1.211
C 1.409 -0.981 0.020
H -2.693 -0.507 1.070
O 2.555 1.926 -1.512
C -0.996 -1.406 0.357
C -0.210 -3.060 -2.572
H -1.670 -1.630 2.953
C 0.441 1.368 -0.492
H 1.104 -0.051 -1.928
C -1.257 -0.694 2.555
H -0.233 2.117 -2.399
N -1.692 -0.426 1.185
C -1.966 1.608 -1.233
H -1.548 0.119 3.218
O 1.912 3.030 0.330
H -0.015 -3.915 -3.171
H -2.301 1.636 -0.199
H 2.768 3.448 0.169
C -0.558 2.151 -1.357
N 3.415 0.163 1.248
S -2.104 -0.069 -1.892
C -0.435 -2.077 -1.911
H 0.111 1.416 0.544
C 0.249 -0.815 2.379
C -0.704 -0.904 -1.075
H -2.654 2.188 -1.847
H -0.548 3.194 -1.035
H 0.694 0.177 2.323
C 0.608 -0.081 -0.959
SMILES: C#C[C@]12SCC[C@H](C(=O)O)[C@H]1[C@@H](C#N)[C@H]1CCN[C@H]12

35
C14H16N2O2S
H -0.806 -0.993 2.968
H -3.309 0.724 -2.589
N 1.683 -0.557 2.027
N -2.513 2.416 -0.176
C -0.922 -1.066 -1.480
H -1.694 -1.782 -1.192
H -0.413 1.848 2.112
C -1.247 0.331 0.784
C 0.958 0.300 -0.214
H 1.357 -1.285 3.978
C 0.752 2.629 -1.493
H 2.150 -1.639 -3.075
H 1.801 1.486 1.406
S 2.300 -0.691 -0.936
C 1.448 -1.046 -2.491
C -0.244 0.800 1.878
H -0.739 0.445 3.989
C -1.938 1.486 0.202
H 0.634 3.551 -2.006
C -0.357 -0.501 -0.167
H -2.024 -0.301 1.218
C 0.160 -1.826 -2.264
H -0.254 -2.114 -3.231
H 2.689 -0.640 1.969
H 0.398 -2.741 -1.718
O -1.133 0.552 -3.278
C -1.627 -0.070 -2.376
C -0.267 -0.064 3.152
C 0.843 1.569 -0.928
H -0.083 -1.379 0.425
H 1.258 -0.113 -3.018
H 1.691 0.457 3.911
O -2.937 0.001 -2.067
C 1.203 -0.380 3.394
C 1.181 0.592 1.287
SMILES: C#C[C@]12SCC[C@H](C(=O)O)[C@@H]1[C@H](C#N)[C@H]1CCN[C@H]12

35
C14H16N2O2S
C -2.276 1.014 1.919
C 0.488 -1.166 0.538
C -1.091 0.337 -0.461
H -1.809 3.681 -1.935
C -1.375 1.633 -1.060
C -0.881 -0.796 -1.485
C 1.862 -1.476 0.923
H -0.033 -2.260 -3.583
H -0.444 -2.757 -0.610
C 0.070 -1.819 -0.805
C 0.213 1.233 1.573
H -0.166 -1.530 1.330
N 2.956 -1.715 1.214
H 2.072 -1.415 -1.559
C 0.612 -1.500 -3.123
H 0.994 0.718 -0.360
H -0.838 1.621 3.391
N -0.130 -0.339 -2.644
H -0.759 -0.077 2.989
S -2.497 -0.184 0.586
H -2.456 2.014 1.519
H 0.078 2.254 1.200
O 2.545 1.616 1.453
H -0.726 0.080 -3.344
C 1.207 -2.022 -1.824
O 1.737 0.890 3.414
C 1.554 1.215 2.271
H 1.367 -1.201 -3.848
C 0.235 0.338 0.327
H -1.843 -1.252 -1.748
H 1.531 -3.059 -1.880
H -3.061 0.792 2.639
C -1.606 2.725 -1.517
H 3.370 1.492 1.939
C -0.902 0.916 2.562
SMILES: C#C[C@]12SCC[C@@H](C(=O)O)[C@H]1[C@H](C#N)[C@@H]1CCN[C@@H]12